A distorted molecule, computed positions (Å) and forces (eV/Å, ±0.009). Atoms in the order of the SMILES, hydrogens last

## C=CBCC#N

Energy above the relaxed shape: 0.552 eV

C1: at (-0.508, 0.554, 2.223); force (-0.030, -0.096, -0.738)
C2: at (0.141, 0.391, 1.060); force (-0.097, -0.245, -0.824)
B3: at (-0.530, -0.271, -0.111); force (-3.847, -1.329, 0.940)
C4: at (-0.014, -0.529, -1.533); force (0.738, -2.784, -0.662)
C5: at (1.342, -0.100, -1.766); force (2.610, 1.079, -0.280)
N6: at (2.442, 0.305, -1.868); force (-2.000, -0.792, 0.152)
H7: at (-0.005, 1.054, 3.000); force (0.252, 0.497, 1.145)
H8: at (-1.540, 0.232, 2.369); force (0.390, -0.023, -0.106)
H9: at (1.131, 0.734, 0.822); force (0.533, 0.407, 0.842)
H10: at (-1.779, -0.716, 0.127); force (2.104, 0.741, -0.534)
H11: at (-0.063, -1.688, -1.762); force (0.046, 2.033, 0.630)
H12: at (-0.652, -0.132, -2.286); force (-0.699, 0.511, -0.564)